# Geometry, computed (gas phase, Å, at the energy minimum)

## C[P@@H][S@@](C)=O, C2H7OPS

12
C[P@@H][S@@](C)=O C2H7OPS
C 1.7001 0.1529 0.1501
P 0.4740 -0.5778 1.3057
S -1.0845 -0.9991 -0.1699
C -1.7485 0.6780 -0.1880
O -0.4639 -1.2132 -1.5055
H 1.5687 1.2318 0.1054
H 2.6972 -0.0565 0.5334
H 1.5865 -0.2794 -0.8446
H 0.9274 -1.9127 1.2246
H -2.5558 0.6775 -0.9159
H -0.9730 1.3762 -0.4973
H -2.1281 0.9223 0.8021

Rotational constants (GHz): 4.511, 2.346, 2.131

## C[P@@H]c1ccc(Cl)cc1, C7H8ClP

17
C[P@@H]c1ccc(Cl)cc1 C7H8ClP
C 1.4271 1.4541 -1.9686
P 2.1023 0.5443 -0.5125
C 0.5461 -0.0660 0.2268
C -0.2362 -1.0644 -0.3615
C -1.4206 -1.4875 0.2260
C -1.8330 -0.8972 1.4147
Cl -3.3103 -1.4161 2.1511
C -1.0798 0.0961 2.0224
C 0.1102 0.4996 1.4261
H 0.9476 2.3652 -1.6148
H 2.2503 1.7364 -2.6235
H 0.7026 0.8678 -2.5300
H 2.4365 -0.6466 -1.1954
H 0.0838 -1.5213 -1.2890
H -2.0210 -2.2633 -0.2256
H -1.4164 0.5373 2.9486
H 0.7108 1.2617 1.9052

Rotational constants (GHz): 3.849, 0.520, 0.489

## C[P@@H]c1ccc([N+](=O)[O-])cc1, C7H8NO2P

19
C[P@@H]c1ccc([N+](=O)[O-])cc1 C7H8NO2P
C -3.1774 0.2674 0.6759
P -2.4040 0.6383 -0.9575
C -0.6593 0.2685 -0.5613
C -0.0187 -0.9009 -0.9796
C 1.3182 -1.1292 -0.6803
C 2.0035 -0.1749 0.0529
N 3.4154 -0.4112 0.3773
O 4.0028 0.4521 1.0123
O 3.9174 -1.4562 -0.0090
C 1.4040 0.9978 0.4861
C 0.0728 1.2154 0.1637
H -4.2601 0.2673 0.5588
H -2.9163 1.0638 1.3710
H -2.8536 -0.6856 1.0869
H -2.6816 -0.5963 -1.5831
H -0.5676 -1.6438 -1.5414
H 1.8260 -2.0266 -0.9961
H 1.9790 1.7163 1.0483
H -0.4003 2.1378 0.4749

Rotational constants (GHz): 2.983, 0.447, 0.412

## C[P@@H]c1ccco1, C5H7OP

14
C[P@@H]c1ccco1 C5H7OP
C 1.1630 2.0458 0.7398
P 1.4391 0.9388 -0.7065
C 0.1667 -0.3039 -0.4172
C 0.2541 -1.6631 -0.4095
C -1.0544 -2.1639 -0.1266
C -1.8425 -1.0711 0.0191
O -1.1279 0.0691 -0.1509
H 1.5661 1.5656 1.6295
H 1.7106 2.9728 0.5759
H 0.1113 2.2702 0.8963
H 0.7136 1.7003 -1.6496
H 1.1511 -2.2288 -0.5893
H -1.3635 -3.1903 -0.0442
H -2.8874 -0.9417 0.2331

Rotational constants (GHz): 5.493, 1.469, 1.267

## CS(=O)(=O)C[P@@H]C(F)F, C3H7F2O2PS

16
CS(=O)(=O)C[P@@H]C(F)F C3H7F2O2PS
C -2.1997 1.2101 0.3354
S -1.0281 0.1736 -0.4832
O -1.1551 0.3863 -1.8944
O -1.1586 -1.1510 0.0535
C 0.5416 0.8268 0.0270
P 2.0012 -0.0794 -0.6767
C 1.8731 -1.6447 0.3367
F 2.0926 -1.3180 1.6429
F 2.8815 -2.4662 -0.0560
H -3.1774 0.8389 0.0364
H -2.0730 1.1168 1.4102
H -2.0680 2.2353 0.0015
H 0.5827 1.8631 -0.3059
H 0.6016 0.7928 1.1148
H 1.3535 -0.6020 -1.8155
H 0.9321 -2.1824 0.2732

Rotational constants (GHz): 2.310, 0.674, 0.638

## CS(=O)(=O)C[P@@H]C1CCC1, C6H13O2PS

23
CS(=O)(=O)C[P@@H]C1CCC1 C6H13O2PS
C 1.8068 0.2551 3.0992
S 0.5846 -0.7706 2.3438
O 1.2310 -1.5529 1.3268
O -0.1537 -1.4247 3.3837
C -0.4996 0.3736 1.5343
P 0.3147 1.2563 0.1155
C 0.0775 0.0286 -1.2199
C 0.0979 0.5608 -2.6752
C -0.9627 -0.5074 -3.0196
C -1.3047 -0.6030 -1.5159
H 2.5027 -0.4300 3.5776
H 2.3097 0.8390 2.3333
H 1.3316 0.8903 3.8414
H -0.8445 1.0833 2.2861
H -1.3460 -0.2384 1.2167
H -0.8215 2.0474 -0.1779
H 0.8270 -0.7509 -1.0862
H 1.0459 0.5384 -3.2064
H -0.3227 1.5657 -2.7355
H -1.7602 -0.2263 -3.7028
H -0.4948 -1.4246 -3.3718
H -1.5037 -1.5872 -1.0985
H -2.1151 0.0774 -1.2489

Rotational constants (GHz): 2.152, 0.538, 0.497